## Electron affinities of radicals, calculated (isolated molecules, 298.15 K, ±0.5 kcal/mol)

radical: anion | electron affinity (kcal/mol)
CCc1cccc(S(=O)(=O)[N]CN)c1: CCc1cccc(S(=O)(=O)[N-]CN)c1 | 74.8
[NH]c1ncc(Cl)cn1: [NH-]c1ncc(Cl)cn1 | 61.4
[CH2]C(=O)C(C)(C)CN: [CH2-]C(=O)C(C)(C)CN | 45.6
CC(=O)C(C)(C)C[NH]: CC(=O)C(C)(C)C[NH-] | 27.6
N#C[CH]C=NCO: N#C[CH-]C=NCO | 59.3
N#CCC=NC[O]: N#CCC=NC[O-] | 61.8
[C]#Cc1cc2nc(C)nnc2cc1C(=O)O: [C-]#Cc1cc2nc(C)nnc2cc1C(=O)O | 104.2
C#Cc1cc2nc(C)nnc2cc1C([O])=O: C#Cc1cc2nc(C)nnc2cc1C(=O)[O-] | 91.4
[O]CCc1cc(C=NO)c2c(c1)ncc1nnncc12: [O-]CCc1cc(C=NO)c2c(c1)ncc1nnncc12 | 62.8
[O]N=Cc1cc(CCO)cc2ncc3nnncc3c12: [O-]N=Cc1cc(CCO)cc2ncc3nnncc3c12 | 64.7